# Calculated proton affinities (isolated molecules, 298.15 K, ±2 kJ/mol)

## COCCOC(=O)C=Cc1ccc(F)cc1

ion formed	atom	proton affinity (kJ/mol)
COCCOC(=[OH+])C=Cc1ccc(F)cc1	O	915
COCC[OH+]C(=O)C=Cc1ccc(F)cc1	O	807

## COCOC(=O)C=CCC(=O)O

ion formed	atom	proton affinity (kJ/mol)
COCOC(=[OH+])C=CCC(=O)O	O	857
C[OH+]COC(=O)C=CCC(=O)O	O	856

## COc1ccc(C=CC(=O)OCC(C)=O)cc1

ion formed	atom	proton affinity (kJ/mol)
COc1ccc(C=CC(=[OH+])OCC(C)=O)cc1	O	889
C[OH+]c1ccc(C=CC(=O)OCC(C)=O)cc1	O	779

## CP(C)C=CC(=O)OCc1ccc(F)cc1

ion formed	atom	proton affinity (kJ/mol)
C[PH+](C)C=CC(=O)OCc1ccc(F)cc1	P	969
CP(C)C=CC(=[OH+])OCc1ccc(F)cc1	O	895

## CP(C)COC(=O)C=CC(C)(C)C

ion formed	atom	proton affinity (kJ/mol)
C[PH+](C)COC(=O)C=CC(C)(C)C	P	961
CP(C)COC(=[OH+])C=CC(C)(C)C	O	882
CP(C)C[OH+]C(=O)C=CC(C)(C)C	O	789

## CS(=O)C=CC(=O)OCC(F)F

ion formed	atom	proton affinity (kJ/mol)
CS(=[OH+])C=CC(=O)OCC(F)F	O	873